Conformers of CC[C@]1(C(N)=O)CC[C@@H]1[C@@H](O)C(N)=O (computed, isolated molecules, atoms numbered as in the SMILES, hydrogens last, from a machine-learned potential, ±0.004 eV)

conformer,shape,relative energy (eV)
1,C1-C2-C3-C4 61°; C2-C3-C4-N5 -104°; C3-C4-N5-H20 2°; C8-C9-C10-O11 -177°; C9-C10-O11-H28 19°; hydrogen bond O11-H···O6 1.83 Å,0.000
2,C1-C2-C3-C4 59°; C2-C3-C4-N5 -112°; C3-C4-N5-H20 3°; C8-C9-C10-O11 39°; C9-C10-O11-H28 132°; hydrogen bond O11-H···O14 1.89 Å; hydrogen bond N13-H···O6 1.82 Å,0.004
3,C1-C2-C3-C4 54°; C2-C3-C4-N5 60°; C3-C4-N5-H20 10°; C8-C9-C10-O11 55°; C9-C10-O11-H28 -43°; hydrogen bond N5-H···O14 1.89 Å,0.019
4,C1-C2-C3-C4 -47°; C2-C3-C4-N5 -79°; C3-C4-N5-H20 -9°; C8-C9-C10-O11 35°; C9-C10-O11-H28 140°; hydrogen bond O11-H···O14 1.92 Å; hydrogen bond N13-H···O6 1.83 Å,0.036